Geometry and vibrations, computed (gas phase, Å, at the energy minimum)

C=C(CC(=O)c1ccccc1)n1cc2c(c1)SCCCC2, C18H19NOS

Vibrational wavenumbers, cm⁻¹: 18, 24, 45, 51, 86, 96, 127, 140, 161, 179, 195, 210, 256, 284, 314, 329, 344, 382, 389, 408, 420, 469, 471, 482, 517, 546, 562, 617, 622, 624, 662, 677, 682, 703, 716, 739, 750, 752, 789, 801, 822, 848, 860, 882, 886, 929, 950, 954, 956, 993, 1001, 1009, 1011, 1017, 1040, 1061, 1066, 1095, 1103, 1115, 1133, 1152, 1175, 1188, 1198, 1202, 1238, 1265, 1271, 1285, 1298, 1311, 1330, 1331, 1338, 1354, 1373, 1385, 1395, 1408, 1431, 1450, 1459, 1462, 1478, 1482, 1486, 1489, 1529, 1541, 1607, 1628, 1649, 1698, 1740, 3015, 3021, 3025, 3038, 3053, 3063, 3072, 3078, 3097, 3101, 3166, 3181, 3190, 3198, 3205, 3210, 3255, 3262, 3274
Zero-point energy: 206.6 kcal/mol
Entropy at 298.15 K (vibrations below 60 cm^-1 counted as 60): 579.9 J/(mol K)
Rotational constants (GHz): 0.407, 0.252, 0.224

40
C=C(CC(=O)c1ccccc1)n1cc2c(c1)SCCCC2 C18H19NOS
C -0.0731 0.3876 -1.9299
C -0.6314 -1.9977 -2.5730
N 0.1476 1.9315 -0.3247
H -2.3207 3.1407 0.6473
C 1.2738 0.3820 -1.4523
H 1.1109 -2.5960 -3.6870
H 0.4368 4.4300 1.9190
H 1.6371 3.9162 0.6013
C -0.1860 2.8577 0.6838
C -1.0176 0.2387 1.9934
H -0.4461 -3.0987 1.8026
H -1.0213 -2.0924 -1.5555
C -1.9945 1.2367 1.4734
H 1.4098 -2.2702 -0.6587
O -3.1268 0.9097 1.1831
C 1.3763 1.3330 -0.4686
H 1.7734 -0.0882 3.8915
H -1.7676 1.6536 -1.2535
H 0.5433 -3.7778 -2.5206
C 0.9448 -0.3700 3.2576
H 2.1999 1.5897 0.1730
C 1.7916 -2.2793 -1.6811
C -0.7398 1.3378 -1.2027
H -0.0769 -0.3999 -3.9051
C 0.6832 3.7855 1.0894
C -0.6374 -0.5169 -2.9731
H -1.3282 -2.5265 -3.2269
C 0.0617 0.6012 2.7989
C 0.7170 -2.7087 -2.6742
H 1.4628 -2.4510 3.2395
H 0.2148 1.6354 3.0731
H -1.6645 -0.2109 -3.1777
S 2.5557 -0.6658 -2.0035
C -1.2016 -1.1002 1.6443
H 2.6259 -2.9807 -1.7219
C 0.7665 -1.6998 2.8939
C -0.3073 -2.0643 2.0850
C -1.5569 2.6859 1.2789
H -1.5896 3.2030 2.2397
H -2.0457 -1.3610 1.0214

C=C(CC(=O)c1nnn(C(F)(F)F)n1)S(=O)(=O)CF, C7H6F4N4O3S

Vibrational wavenumbers, cm⁻¹: 9, 14, 34, 38, 73, 75, 93, 103, 155, 177, 186, 205, 242, 248, 278, 319, 359, 392, 408, 413, 450, 464, 500, 530, 546, 571, 597, 610, 650, 698, 714, 750, 792, 810, 838, 940, 953, 965, 985, 1006, 1029, 1105, 1122, 1152, 1166, 1196, 1227, 1254, 1267, 1275, 1281, 1327, 1357, 1361, 1387, 1396, 1414, 1432, 1458, 1470, 1537, 1688, 1781, 3051, 3078, 3103, 3154, 3174, 3255
Zero-point energy: 96.8 kcal/mol
Entropy at 298.15 K (vibrations below 60 cm^-1 counted as 60): 575.8 J/(mol K)
Rotational constants (GHz): 0.958, 0.134, 0.131

25
C=C(CC(=O)c1nnn(C(F)(F)F)n1)S(=O)(=O)CF C7H6F4N4O3S
S 2.0162 -0.9370 1.9661
H 1.4422 -0.7216 -0.9408
C -0.7338 0.7731 -1.2739
F 0.5694 -1.7952 3.9514
H 0.3854 -3.8434 0.3940
H 1.4473 0.0253 4.0021
H -0.0038 -0.1465 2.9350
F -3.5856 2.9049 -3.0706
H 0.1845 -1.9232 -1.1209
O -1.0365 -0.0518 0.9003
C 0.6115 -1.2004 -0.4212
C 0.9361 -3.2040 1.0704
C 0.8903 -0.6230 3.3257
F -2.3803 4.2887 -1.9610
N -0.6096 1.6601 -3.2088
N -1.5104 2.2601 -2.4269
H 1.3660 -3.6445 1.9578
N -1.6343 1.7425 -1.2205
N -0.1058 0.7137 -2.4783
C 1.0885 -1.9082 0.8075
C -2.3583 3.3476 -2.8778
O 3.0905 -1.7287 2.4777
O 2.2481 0.3429 1.3585
C -0.4398 -0.1517 -0.1438
F -1.8777 3.8199 -4.0018

C=C(CC(C)(C)C)c1c(N(O)C(F)F)c(CO)nn1C(=O)OCN, C14H22F2N4O4

Vibrational wavenumbers, cm⁻¹: 20, 26, 36, 46, 50, 67, 74, 77, 87, 97, 108, 122, 131, 151, 158, 167, 199, 219, 231, 237, 267, 274, 279, 292, 294, 295, 317, 334, 338, 350, 375, 396, 403, 413, 415, 447, 456, 483, 516, 567, 580, 620, 661, 674, 696, 760, 772, 776, 780, 789, 799, 828, 881, 912, 919, 926, 935, 935, 947, 950, 958, 959, 992, 1032, 1052, 1062, 1070, 1078, 1099, 1146, 1167, 1188, 1207, 1230, 1238, 1245, 1261, 1267, 1282, 1284, 1316, 1324, 1347, 1360, 1375, 1385, 1391, 1394, 1400, 1403, 1420, 1428, 1439, 1443, 1462, 1485, 1485, 1493, 1494, 1498, 1510, 1513, 1514, 1518, 1525, 1540, 1614, 1677, 1683, 1802, 3023, 3024, 3028, 3037, 3041, 3093, 3096, 3096, 3096, 3100, 3102, 3104, 3112, 3116, 3126, 3146, 3163, 3238, 3546, 3638, 3787, 3806
Zero-point energy: 233.8 kcal/mol
Entropy at 298.15 K (vibrations below 60 cm^-1 counted as 60): 725.5 J/(mol K)
Rotational constants (GHz): 0.275, 0.192, 0.134

46
C=C(CC(C)(C)C)c1c(N(O)C(F)F)c(CO)nn1C(=O)OCN C14H22F2N4O4
O -3.3899 -0.6463 -0.6572
H 1.7668 -2.7627 -0.5811
H 3.3315 -1.3340 -2.4732
H 3.0105 -0.2406 2.7508
H 2.8914 1.4996 2.4785
H -0.3374 0.5963 4.1565
H -4.4986 -2.3434 -0.2311
H -0.8021 1.5558 1.8596
O -1.2193 1.2212 -4.4353
H -1.9226 1.0106 -3.8128
O 2.7135 -0.6826 -2.8177
N -1.3342 0.1977 -1.9725
N -5.7511 -0.7597 -0.6618
O -2.1208 -1.9087 0.7097
N -1.1506 -0.4985 -0.8134
C 2.4896 0.5302 2.1796
H 0.8271 -1.6529 2.7287
H 2.4294 1.8360 -0.7632
H 0.4550 1.5745 0.6251
C 2.8464 1.2824 -1.6021
F 4.1802 1.1676 -1.4631
H 0.7681 0.7668 -4.3260
C 0.9873 0.4702 2.4396
H 2.0190 -2.9436 1.2452
C 0.7287 -1.3923 0.6458
C 0.4215 -0.9080 2.0402
F 2.6468 2.0008 -2.7391
H 1.2312 -0.1343 4.5118
H -5.8576 0.2310 -0.5071
C -0.1323 0.4683 -2.4249
H 0.6265 2.5689 2.0698
C 0.8605 -0.0629 -1.5488
C 1.5548 -2.4189 0.4216
H -4.5639 -1.0650 0.9993
H 1.1027 1.6116 4.2774
H -5.7904 -0.9476 -1.6519
C -4.5846 -1.2737 -0.0658
N 2.2707 -0.0126 -1.6365
C 0.1793 -0.6931 -0.5298
C 0.7301 0.6448 3.9360
C -2.2518 -1.0974 -0.1680
C 0.2768 1.6040 1.6994
H 2.7228 0.3669 1.1274
H -0.6581 -0.8981 2.1935
C -0.0084 1.2236 -3.7133
H 0.3057 2.2479 -3.4997

C=C(C[C@H](OC)C(C)=O)c1nnncc1F, C10H12FN3O2

Vibrational wavenumbers, cm⁻¹: 26, 32, 38, 62, 91, 99, 124, 138, 177, 191, 211, 237, 273, 280, 349, 374, 412, 438, 484, 498, 525, 537, 582, 596, 617, 666, 723, 737, 762, 820, 898, 923, 944, 951, 964, 997, 1003, 1033, 1047, 1083, 1108, 1145, 1161, 1189, 1198, 1231, 1243, 1265, 1318, 1336, 1337, 1354, 1386, 1397, 1410, 1460, 1465, 1474, 1484, 1486, 1503, 1517, 1586, 1615, 1683, 1766, 3002, 3042, 3047, 3064, 3065, 3119, 3121, 3148, 3162, 3169, 3209, 3261
Zero-point energy: 135.0 kcal/mol
Entropy at 298.15 K (vibrations below 60 cm^-1 counted as 60): 534.1 J/(mol K)
Rotational constants (GHz): 0.866, 0.376, 0.329

28
C=C(C[C@H](OC)C(C)=O)c1nnncc1F C10H12FN3O2
C 0.0680 1.0525 -0.6495
N -2.3349 -0.6155 0.5610
H -1.3379 -0.0473 -1.7976
H 0.3446 -0.3870 -2.2085
H 0.3819 -3.4099 -0.1768
O 0.2534 2.0378 -1.6399
H 1.0851 3.4602 -0.3649
C -1.0800 -2.1148 1.8445
H 1.0310 -2.5201 -1.6583
H 2.6677 0.1423 -1.3464
F -0.0368 -2.9098 2.0528
H -1.9244 -2.4583 3.7876
C 0.2735 3.3406 -1.0896
C -0.3473 -0.2264 -1.3817
H 0.4260 4.0332 -1.9114
C 1.3310 0.7991 0.1707
C -1.2611 -1.4194 0.6598
H -0.7177 1.3493 0.0511
C 0.3937 -2.5197 -0.7851
H -0.6723 3.5658 -0.5917
C -0.3590 -1.4491 -0.5070
N -3.2127 -0.4977 1.5343
C -2.0147 -1.9512 2.8378
N -3.0723 -1.1550 2.6707
H 3.4553 0.6839 0.1574
C 2.6504 0.8811 -0.5431
O 1.2345 0.4810 1.3372
H 2.7752 1.8546 -1.0134

C=C(CC)[C@]1(C(C)C)C[C@H](N(C)C)O[C@H]1B(O)O, C13H26BNO3

Vibrational wavenumbers, cm⁻¹: 30, 44, 74, 82, 87, 110, 126, 134, 147, 182, 199, 215, 221, 233, 242, 251, 266, 291, 308, 323, 339, 354, 366, 394, 416, 437, 445, 459, 492, 527, 532, 571, 579, 610, 648, 673, 712, 748, 774, 817, 832, 861, 887, 913, 934, 935, 944, 970, 975, 997, 1018, 1026, 1038, 1043, 1065, 1068, 1075, 1099, 1103, 1114, 1116, 1134, 1160, 1181, 1191, 1211, 1224, 1239, 1261, 1287, 1305, 1310, 1330, 1333, 1353, 1361, 1377, 1383, 1390, 1405, 1411, 1413, 1427, 1440, 1447, 1460, 1472, 1483, 1491, 1493, 1495, 1501, 1506, 1506, 1511, 1516, 1518, 1520, 1523, 1680, 2938, 2944, 2957, 3006, 3011, 3027, 3038, 3040, 3049, 3061, 3088, 3093, 3096, 3097, 3107, 3115, 3117, 3117, 3122, 3134, 3153, 3159, 3174, 3244, 3805, 3848
Zero-point energy: 244.8 kcal/mol
Entropy at 298.15 K (vibrations below 60 cm^-1 counted as 60): 599.2 J/(mol K)
Rotational constants (GHz): 0.442, 0.405, 0.293

44
C=C(CC)[C@]1(C(C)C)C[C@H](N(C)C)O[C@H]1B(O)O C13H26BNO3
H -0.0137 0.2708 -2.7666
O -0.0930 -1.0759 1.8323
H -1.9379 1.2148 -3.9629
H -1.1540 0.6050 1.2885
H -3.0646 -2.7371 -1.0004
H -2.4067 -1.4751 2.2755
C -0.3243 -1.8364 0.6703
H -1.7328 -3.7901 -0.4882
C 2.9415 0.1317 0.9927
H 0.1777 -1.3261 -1.3928
C -1.5792 1.7051 -3.0590
O 0.7103 0.4982 3.8350
B 0.4744 1.1297 2.6536
C -2.5592 -2.1839 1.4682
C -0.2725 1.2645 -0.9021
H 3.1861 -0.8651 0.6242
H -0.0912 2.9247 0.3934
C 2.6281 0.8874 -1.3605
H -2.4417 2.1188 -2.5382
H -1.4514 -2.4880 -1.6586
C 0.5547 0.3488 0.0104
C -0.8317 0.7102 -2.1865
C -2.0031 -2.7576 -0.7615
H 1.5380 -1.5674 -0.3248
N -1.7407 -1.8211 0.3193
H 0.9865 2.8326 3.4017
C -0.4810 2.5334 -0.5360
H 1.9512 1.9149 0.3789
H 3.8804 0.6782 1.0850
H -3.6066 -2.1638 1.1736
H -1.4995 -0.1185 -1.9338
H 0.5327 -0.4430 3.7371
H 3.6432 1.2833 -1.3255
C -0.1082 0.3085 1.4284
C 0.5340 -1.1522 -0.3850
C 2.0146 0.8805 0.0369
H 2.6850 -0.1240 -1.7688
H -0.9368 2.5332 -3.3574
H 0.0045 -2.8608 0.9022
O 0.6833 2.4720 2.5651
H 2.0499 1.5032 -2.0480
H -1.0520 3.2132 -1.1506
H 2.5285 0.0162 1.9938
H -2.3225 -3.1927 1.8411

C=C(CC)[C@]1(C(C)C)C[C@H](N(C)C)O[C@@H]1B(O)O, C13H26BNO3

Vibrational wavenumbers, cm⁻¹: 52, 71, 76, 93, 100, 120, 122, 139, 169, 174, 200, 220, 233, 244, 245, 250, 268, 274, 297, 317, 331, 358, 372, 384, 397, 418, 441, 474, 524, 530, 550, 569, 572, 655, 656, 708, 736, 794, 813, 828, 866, 868, 901, 916, 930, 946, 955, 963, 976, 1003, 1024, 1030, 1041, 1056, 1065, 1069, 1091, 1107, 1115, 1122, 1134, 1161, 1177, 1198, 1206, 1218, 1234, 1247, 1266, 1286, 1300, 1304, 1314, 1330, 1351, 1370, 1385, 1391, 1405, 1408, 1411, 1416, 1425, 1440, 1449, 1455, 1469, 1484, 1491, 1495, 1502, 1503, 1505, 1506, 1511, 1513, 1517, 1522, 1524, 1685, 2952, 2968, 2973, 3028, 3030, 3034, 3042, 3044, 3067, 3087, 3097, 3098, 3099, 3108, 3110, 3112, 3117, 3122, 3123, 3136, 3144, 3162, 3165, 3245, 3325, 3843
Zero-point energy: 245.3 kcal/mol
Entropy at 298.15 K (vibrations below 60 cm^-1 counted as 60): 591.9 J/(mol K)
Rotational constants (GHz): 0.592, 0.339, 0.282

44
C=C(CC)[C@]1(C(C)C)C[C@H](N(C)C)O[C@@H]1B(O)O C13H26BNO3
H 1.2387 -2.8659 -2.4990
H -0.0598 -1.7508 -2.8976
C 1.6929 0.2711 1.0799
H -1.2842 -3.0867 -0.9346
H 0.7341 0.6246 3.5534
C 0.2796 -0.3172 1.1966
C 0.4832 -1.8298 -0.7784
H 1.8957 1.8705 4.0107
C -0.1640 -0.4995 -0.2649
H -2.1954 -0.5471 1.5863
H 0.2599 -1.2454 1.7654
O 1.8435 0.6972 -0.2562
H 1.4413 -1.9089 -0.2572
O 0.0168 2.8833 0.5220
H 0.7024 0.6414 -1.9390
H 0.2028 -3.9599 -0.5667
B -0.2090 2.1326 -0.5777
C -2.5246 -0.4751 0.5607
H -4.3084 -0.6121 -1.6230
N 1.8797 1.4175 1.9768
H -1.4864 3.4092 -1.2522
C -3.5908 0.0710 -2.0755
H 3.3121 2.8699 2.4179
H -3.5916 -0.4243 0.4013
C 0.8163 -1.8875 -2.2668
C -1.6680 -0.4573 -0.4653
H 2.4816 -0.4708 1.2760
C 0.5339 0.7437 -0.8684
H 1.5585 -1.1407 -2.5417
C 3.2070 1.9964 1.7775
H -3.7252 1.0558 -1.6298
C -2.1578 -0.4055 -1.8952
H 3.9996 1.2786 2.0288
O -1.0960 2.5740 -1.5209
H -0.6112 -3.0216 0.6864
H -1.4989 0.2437 -2.4718
C 1.7339 1.0078 3.3684
H 3.3190 2.2958 0.7406
H 2.4640 0.2328 3.6403
C -0.3515 -3.0417 -0.3720
H -0.3623 0.4081 1.6947
H -3.8288 0.1421 -3.1358
H 0.6736 2.4839 1.1368
H -2.0563 -1.4033 -2.3309